Proton affinities, calculated (isolated molecules, 298.15 K, machine-learned potential, ±0.5 kcal/mol)

CCC1CCCC(N[N+](=O)[O-])C1

ion formed: atom; proton affinity (kcal/mol)
CCC1CCCC([NH2+][N+](=O)[O-])C1: N; 194.6

CC(=O)Nc1cccc(Cn2cc(CO)nc2C(F)F)c1Cl

CC(=O)Nc1cccc(Cn2cc(CO)[nH+]c2C(F)F)c1Cl: N; 232.3
CC(=[OH+])Nc1cccc(Cn2cc(CO)nc2C(F)F)c1Cl: O; 207.9

OB(O)c1cnccn1

OB(O)c1cncc[nH+]1: N; 223.5
OB(O)c1c[nH+]ccn1: N; 217.4

CC(C)(C)C(N)C(=O)NCS

CC(C)(C)C([NH3+])C(=O)NCS: N; 223.8
CC(C)(C)C(N)C(=[OH+])NCS: O; 220.3

CCOC(=O)NCC(=O)OC

CCOC(=[OH+])NCC(=O)OC: O; 215.9

C#Cc1c[nH]c(-c2ccccc2)n1

C#Cc1c[nH]c(-c2ccccc2)[nH+]1: N; 230.7

CC(C)CC(=O)OCN(C)C

CC(C)CC(=O)OC[NH+](C)C: N; 226.8

CN(C)COc1ccccc1

C[NH+](C)COc1ccccc1: N; 225.0

CC(=O)Nc1cncs1

CC(=O)Nc1c[nH+]cs1: N; 223.5
CC(=[OH+])Nc1cncs1: O; 204.8

COc1cc(C(C)=O)[nH]n1

COc1cc(C(C)=O)[nH][nH+]1: N; 214.2
C[OH+]c1cc(C(C)=O)[nH]n1: O; 181.8

CC(=O)OCOC(=O)c1cccc(C(C)(C)C)c1

CC(=O)OCOC(=[OH+])c1cccc(C(C)(C)C)c1: O; 213.1